Conformers, computed (isolated molecules, atoms numbered as in the SMILES, hydrogens last, ±0.4 kJ/mol)

CCCn1nc(Cl)c(C(=O)N(C(F)F)[C@H](N)C(=O)OC)n1

conformer,shape,ΔE (kJ/mol)
1,C1-C2-C3-N4 -179°; C2-C3-N4-N5 -84°; C6-C8-C9-O10 -43°; C8-C9-N11-C12 179°; C9-N11-C12-F13 -141°; hydrogen bond N16-H···N21 2.20 Å,0.00
2,C1-C2-C3-N4 -59°; C2-C3-N4-N5 -66°; C6-C8-C9-O10 -27°; C8-C9-N11-C12 -9°; C9-N11-C12-F13 -126°,0.93
3,C1-C2-C3-N4 -59°; C2-C3-N4-N5 -65°; C6-C8-C9-O10 33°; C8-C9-N11-C12 -166°; C9-N11-C12-F13 -147°,15.02
4,C1-C2-C3-N4 -59°; C2-C3-N4-N5 117°; C6-C8-C9-O10 33°; C8-C9-N11-C12 30°; C9-N11-C12-F13 -99°,18.68
5,C1-C2-C3-N4 -60°; C2-C3-N4-N5 106°; C6-C8-C9-O10 -36°; C8-C9-N11-C12 -28°; C9-N11-C12-F13 -24°,19.87

CCCn1ncnn1

conformer,shape,ΔE (kJ/mol)
1,C1-C2-C3-N4 -60°; C2-C3-N4-N5 -65°,0.00
2,C1-C2-C3-N4 179°; C2-C3-N4-N5 -73°,1.75
3,C1-C2-C3-N4 63°; C2-C3-N4-N5 -100°,2.18

CCN(B(O)O)[C@H]1CCc2ncnnc21

conformer,shape,ΔE (kJ/mol)
1,C1-C2-N3-B4 -78°; C2-N3-B4-O5 0°; N3-B4-O5-H21 -5°; N3-B4-O6-H22 178°; C2-N3-C7-C8 -62°,0.00
2,C1-C2-N3-B4 -90°; C2-N3-B4-O5 177°; N3-B4-O5-H21 -178°; N3-B4-O6-H22 5°; C2-N3-C7-C8 128°,0.50
3,C1-C2-N3-B4 81°; C2-N3-B4-O5 180°; N3-B4-O5-H21 177°; N3-B4-O6-H22 178°; C2-N3-C7-C8 -59°,9.63
4,C1-C2-N3-B4 73°; C2-N3-B4-O5 -176°; N3-B4-O5-H21 10°; N3-B4-O6-H22 4°; C2-N3-C7-C8 -69°,21.37

CCN(C(=O)[C@H](SC)S[C@@H]1CCCO1)c1nc[nH]n1

conformer,shape,ΔE (kJ/mol)
1,C1-C2-N3-C4 -79°; C2-N3-C4-O5 -7°; N3-C4-C6-S7 -72°; C4-C6-S7-C8 -59°; C4-C6-S9-C10 -166°,0.00
2,C1-C2-N3-C4 -91°; C2-N3-C4-O5 5°; N3-C4-C6-S7 -142°; C4-C6-S7-C8 -67°; C4-C6-S9-C10 -148°,5.45
3,C1-C2-N3-C4 -81°; C2-N3-C4-O5 -4°; N3-C4-C6-S7 -83°; C4-C6-S7-C8 -65°; C4-C6-S9-C10 -78°,6.82
4,C1-C2-N3-C4 -98°; C2-N3-C4-O5 5°; N3-C4-C6-S7 -165°; C4-C6-S7-C8 170°; C4-C6-S9-C10 60°,13.10
5,C1-C2-N3-C4 88°; C2-N3-C4-O5 -1°; N3-C4-C6-S7 -80°; C4-C6-S7-C8 -66°; C4-C6-S9-C10 -167°,19.77

CCN(C(=O)C1(C(=O)OC)CCCC1)c1cn[nH]c1

conformer,shape,ΔE (kJ/mol)
1,C1-C2-N3-C4 -88°; C2-N3-C4-O5 0°; N3-C4-C6-C7 43°; C4-C6-C7-O8 -138°; C6-C7-O9-C10 176°,0.00
2,C1-C2-N3-C4 -111°; C2-N3-C4-O5 175°; N3-C4-C6-C7 -59°; C4-C6-C7-O8 143°; C6-C7-O9-C10 -176°,7.90
3,C1-C2-N3-C4 -109°; C2-N3-C4-O5 178°; N3-C4-C6-C7 63°; C4-C6-C7-O8 33°; C6-C7-O9-C10 -175°,10.11
4,C1-C2-N3-C4 -107°; C2-N3-C4-O5 179°; N3-C4-C6-C7 61°; C4-C6-C7-O8 -135°; C6-C7-O9-C10 174°,13.34
5,C1-C2-N3-C4 -111°; C2-N3-C4-O5 177°; N3-C4-C6-C7 64°; C4-C6-C7-O8 28°; C6-C7-O9-C10 -175°,13.79

CCN(C(=O)COC(F)(F)F)[C@H]1C[C@H](F)N1P(C)C

conformer,shape,ΔE (kJ/mol)
1,C1-C2-N3-C4 -75°; C2-N3-C4-O5 -7°; N3-C4-C6-O7 -47°; C4-C6-O7-C8 -78°; C6-O7-C8-F9 177°,0.00
2,C1-C2-N3-C4 -75°; C2-N3-C4-O5 -5°; N3-C4-C6-O7 -56°; C4-C6-O7-C8 171°; C6-O7-C8-F9 57°,0.17
3,C1-C2-N3-C4 -78°; C2-N3-C4-O5 2°; N3-C4-C6-O7 179°; C4-C6-O7-C8 -97°; C6-O7-C8-F9 173°,6.42
4,C1-C2-N3-C4 -74°; C2-N3-C4-O5 -179°; N3-C4-C6-O7 -44°; C4-C6-O7-C8 -92°; C6-O7-C8-F9 -65°,8.91